# Electron affinities of radicals (calculated, isolated molecules, 298.15 K, ±1.8 kJ/mol)

radical	anion	electron affinity (kJ/mol)
[C]#CC1C2C=CC12	[C-]#CC1C2C=CC12	297.6